## Geometry and vibrations, calculated (gas phase, Å, at the energy minimum)

### C#C[C@]1(C(C)=O)[C@H](O)[C@H](C(F)(F)F)[C@H]2CCCC[C@@]21C(=O)OC, C16H19F3O4

42
C#C[C@]1(C(C)=O)[C@H](O)[C@H](C(F)(F)F)[C@H]2CCCC[C@@]21C(=O)OC C16H19F3O4
C 1.1136 2.9863 1.1711
C 1.0975 1.9463 0.5607
C 1.0752 0.7278 -0.2447
C 2.4695 0.0616 -0.2803
C 3.3760 0.2587 0.8994
O 2.7841 -0.6164 -1.2299
C 0.5849 1.0580 -1.6907
O 1.1364 2.2393 -2.1997
C -0.9749 0.9561 -1.6466
C -1.6837 2.2407 -1.9953
F -3.0097 2.1250 -1.8144
F -1.4964 2.5980 -3.2644
F -1.2896 3.2747 -1.2262
C -1.3111 0.4778 -0.2288
C -2.5684 -0.3437 0.0147
C -2.6867 -0.6254 1.5138
C -1.4240 -1.2684 2.0867
C -0.1639 -0.4535 1.7814
C -0.0470 -0.2431 0.2729
C 0.1627 -1.5786 -0.4435
O -0.3037 -1.8742 -1.5145
O 0.9757 -2.3832 0.2515
C 1.3742 -3.5698 -0.4502
H 1.1264 3.8951 1.7215
H 4.2173 -0.4221 0.8209
H 2.8332 0.0962 1.8302
H 3.7299 1.2893 0.9135
H 0.9584 0.2653 -2.3311
H 0.9256 2.9621 -1.6001
H -1.3014 0.2249 -2.3834
H -1.3820 1.3723 0.4002
H -3.4447 0.2013 -0.3327
H -2.5185 -1.2760 -0.5503
H -3.5474 -1.2663 1.7076
H -2.8724 0.3189 2.0343
H -1.5238 -1.3866 3.1662
H -1.3080 -2.2745 1.6738
H -0.2334 0.5279 2.2551
H 0.7151 -0.9575 2.1793
H 2.0140 -4.1104 0.2373
H 1.9182 -3.2927 -1.3495
H 0.5027 -4.1613 -0.7159

Harmonic vibrations (cm^-1): 48, 54, 70, 81, 86, 104, 118, 130, 136, 145, 156, 163, 169, 178, 205, 218, 242, 254, 275, 287, 301, 307, 340, 369, 375, 397, 424, 432, 436, 466, 490, 502, 531, 533, 564, 569, 599, 626, 655, 664, 670, 693, 719, 750, 795, 831, 840, 855, 869, 900, 928, 942, 957, 968, 1011, 1020, 1029, 1056, 1072, 1089, 1098, 1121, 1130, 1148, 1151, 1168, 1174, 1185, 1193, 1215, 1219, 1228, 1252, 1255, 1280, 1296, 1298, 1319, 1333, 1337, 1357, 1369, 1373, 1381, 1390, 1396, 1399, 1432, 1465, 1468, 1476, 1478, 1493, 1496, 1497, 1504, 1506, 1515, 1772, 1784, 2163, 3017, 3021, 3029, 3050, 3051, 3058, 3067, 3082, 3085, 3110, 3111, 3112, 3123, 3140, 3154, 3167, 3182, 3454, 3793
Zero-point energy: 9.089 eV
Entropy at 298.15 K (vibrations below 60 cm^-1 counted as 60): 641.7 J/(mol K)
Rotational constants (GHz): 0.372, 0.254, 0.214

### C#C[C@]1(C(C)=O)[C@H](O)[C@@H](C(F)(F)F)[C@@H]2CCCC[C@@]21C(=O)OC, C16H19F3O4

42
C#C[C@]1(C(C)=O)[C@H](O)[C@@H](C(F)(F)F)[C@@H]2CCCC[C@@]21C(=O)OC C16H19F3O4
C 0.5071 -0.7008 3.6524
C 0.4559 -0.7614 2.4489
C 0.4441 -0.8866 0.9964
C -0.2855 -2.1941 0.6028
C -1.4485 -2.6418 1.4483
O 0.0919 -2.8330 -0.3501
C 1.9006 -0.9088 0.4099
O 2.8540 -0.2957 1.2503
C 1.8463 -0.0791 -0.8807
C 2.5661 -0.7359 -2.0328
F 2.6858 0.1102 -3.0703
F 3.8064 -1.1004 -1.6837
F 1.9485 -1.8263 -2.4893
C 0.3679 0.2229 -1.1566
C 0.0853 1.4604 -2.0069
C 0.4884 2.7574 -1.3148
C -0.1616 2.8583 0.0600
C 0.1917 1.6571 0.9320
C -0.2225 0.3394 0.2632
C -1.7427 0.2429 0.3000
O -2.4390 0.7417 1.1476
O -2.2323 -0.5019 -0.7023
C -3.6553 -0.6706 -0.6822
H 0.5280 -0.6301 4.7123
H -1.0554 -3.2126 2.2905
H -2.0091 -1.8066 1.8636
H -2.0861 -3.2861 0.8503
H 2.1706 -1.9449 0.2065
H 2.8251 -0.7256 2.1100
H 2.4014 0.8370 -0.6809
H -0.0667 -0.6506 -1.6408
H 0.5837 1.3634 -2.9705
H -0.9889 1.4860 -2.2108
H 0.1988 3.6063 -1.9348
H 1.5754 2.8078 -1.2102
H -1.2476 2.9192 -0.0531
H 0.1519 3.7725 0.5650
H -0.3038 1.7259 1.8982
H 1.2661 1.6364 1.1199
H -3.9614 -1.1730 0.2321
H -3.8865 -1.2753 -1.5511
H -4.1483 0.2961 -0.7382

Harmonic vibrations (cm^-1): 47, 55, 56, 69, 80, 103, 108, 128, 134, 147, 160, 169, 173, 186, 204, 215, 221, 250, 283, 298, 308, 310, 334, 339, 372, 386, 405, 420, 444, 477, 488, 508, 528, 542, 570, 590, 601, 606, 640, 651, 656, 669, 722, 760, 793, 822, 845, 874, 881, 909, 928, 948, 967, 982, 1021, 1025, 1047, 1052, 1070, 1078, 1088, 1097, 1104, 1155, 1164, 1171, 1177, 1185, 1198, 1204, 1218, 1229, 1247, 1258, 1283, 1288, 1302, 1316, 1318, 1359, 1362, 1366, 1375, 1388, 1393, 1397, 1407, 1412, 1452, 1475, 1477, 1482, 1494, 1496, 1497, 1501, 1507, 1513, 1772, 1782, 2165, 3027, 3030, 3036, 3050, 3065, 3065, 3079, 3082, 3087, 3092, 3102, 3104, 3123, 3124, 3147, 3163, 3183, 3456, 3806
Zero-point energy: 9.085 eV
Entropy at 298.15 K (vibrations below 60 cm^-1 counted as 60): 646.2 J/(mol K)
Rotational constants (GHz): 0.361, 0.249, 0.226